## Computed bond dissociation enthalpy by substituent (isolated molecules, 298.15 K, ±2 kJ/mol)

substituent: molecule; product; bond dissociation enthalpy (kJ/mol)
nitro: CN(C[N+](=O)[O-])C(=O)CN; CN(C[N+](=O)[O-])C(=O)[CH]N + [H]; 333.8
acetamido: CC(=O)NCN(C)C(=O)CN; CC(=O)NCN(C)C(=O)[CH]N + [H]; 336.4
chloro: CN(CCl)C(=O)CN; CN(CCl)C(=O)[CH]N + [H]; 336.4
trifluoromethyl: CN(CC(F)(F)F)C(=O)CN; CN(CC(F)(F)F)C(=O)[CH]N + [H]; 336.9
mercapto: CN(CS)C(=O)CN; CN(CS)C(=O)[CH]N + [H]; 337.3
fluoro: CN(CF)C(=O)CN; CN(CF)C(=O)[CH]N + [H]; 337.8
dimethylamino: CN(C)CN(C)C(=O)CN; CN(C)CN(C)C(=O)[CH]N + [H]; 338.2
tert-butyl: CN(CC(C)(C)C)C(=O)CN; CN(CC(C)(C)C)C(=O)[CH]N + [H]; 338.6
ethynyl: C#CCN(C)C(=O)CN; C#CCN(C)C(=O)[CH]N + [H]; 339.3
hydroxy: CN(CO)C(=O)CN; CN(CO)C(=O)[CH]N + [H]; 339.3
phenyl: CN(Cc1ccccc1)C(=O)CN; CN(Cc1ccccc1)C(=O)[CH]N + [H]; 339.4
isopropyl: CC(C)CN(C)C(=O)CN; CC(C)CN(C)C(=O)[CH]N + [H]; 339.7
methyl: CCN(C)C(=O)CN; CCN(C)C(=O)[CH]N + [H]; 339.8
methoxycarbonyl: COC(=O)CN(C)C(=O)CN; COC(=O)CN(C)C(=O)[CH]N + [H]; 339.9
4-aminophenyl: CN(Cc1ccc(N)cc1)C(=O)CN; CN(Cc1ccc(N)cc1)C(=O)[CH]N + [H]; 340.2
trimethylsilyl: CN(C[Si](C)(C)C)C(=O)CN; CN(C[Si](C)(C)C)C(=O)[CH]N + [H]; 340.4
H: CN(C)C(=O)CN; CN(C)C(=O)[CH]N + [H]; 340.8
cyclopropyl: CN(CC1CC1)C(=O)CN; CN(CC1CC1)C(=O)[CH]N + [H]; 341.0
vinyl: C=CCN(C)C(=O)CN; C=CCN(C)C(=O)[CH]N + [H]; 341.3
benzyl: CN(CCc1ccccc1)C(=O)CN; CN(CCc1ccccc1)C(=O)[CH]N + [H]; 341.6